Calculated bonds broken and formed (gas phase, 298.15 K, bond dissociation enthalpies in kJ/mol, ±2 kJ/mol)

CN(C=CC(=O)O)CC(C)(C)C + water (O) → O=C(O)O + C=CN(C)CC(C)(C)C; broken C-C in CN(C=CC(=O)O)CC(C)(C)C 472.6, O-H in water (O) 496.4; formed C-O in O=C(O)O 465.2, C-H in C=CN(C)CC(C)(C)C 472.5; ΔH 969.0 - 937.7 = 31.3 kJ/mol